# Computed geometry of C#CCNC(=O)NC(C)C, C7H12N2O (isolated molecules, Å, at the energy minimum)

Rotational constants (GHz): 3.160, 0.592, 0.555

22
C#CCNC(=O)NC(C)C C7H12N2O
C -2.3164 -0.7849 -3.8337
C -2.4772 -0.8310 -2.6403
C -2.6413 -0.9200 -1.1853
N -1.3876 -1.1154 -0.4797
C -0.6743 0.0173 -0.1166
O -1.1628 1.1314 -0.1154
N 0.6224 -0.2374 0.2494
C 1.3984 0.8065 0.9099
C 0.9345 1.0372 2.3412
C 2.8671 0.4282 0.8469
H -2.1795 -0.7250 -4.8845
H -3.3161 -1.7397 -0.9448
H -3.0757 0.0026 -0.8081
H -0.8295 -1.8814 -0.8190
H 0.8290 -1.1813 0.5330
H 1.2270 1.7140 0.3332
H 1.5027 1.8451 2.8019
H 1.0824 0.1352 2.9380
H -0.1200 1.3037 2.3589
H 3.0476 -0.5010 1.3919
H 3.1917 0.2921 -0.1829
H 3.4775 1.2039 1.3060